# Deprotonation enthalpies (calculated, gas phase, 298.15 K, ±0.5 kcal/mol)

## CC(=O)NCC#CCF

ion formed: atom | deprotonation enthalpy (kcal/mol)
- CC(=O)[N-]CC#CCF: N | 352.2
- [CH2-]C(=O)NCC#CCF: C | 370.8

## NCC1CC([N+](=O)[O-])CCC1=O

- NCC1C[C-]([N+](=O)[O-])CCC1=O: C | 347.4
- NCC1CC([N+](=O)[O-])C[CH-]C1=O: C | 352.5
- NC[C-]1CC([N+](=O)[O-])CCC1=O: C | 353.2
- [NH-]CC1CC([N+](=O)[O-])CCC1=O: N | 375.0

## CCC(Cl)S(C)=O

- CC[C-](Cl)S(C)=O: C | 366.5
- [CH2-]S(=O)C(Cl)CC: C | 369.5

## CC(C)(C)COC(=O)C(N)C(C)(C)C

- CC(C)(C)COC(=O)[C-](N)C(C)(C)C: C | 370.8
- CC(C)(C)COC(=O)C([NH-])C(C)(C)C: N | 383.1

## CSC(COc1ccccc1)OC(C)=O

- [CH2-]C(=O)OC(COc1ccccc1)SC: C | 358.6

## NC(=O)CNc1cccc(F)c1

- [NH-]C(=O)CNc1cccc(F)c1: N | 346.5
- NC(=O)C[N-]c1cccc(F)c1: N | 349.9
- NC(=O)[CH-]Nc1cccc(F)c1: C | 361.4

## C=CC(C=O)CC

- C=C[C-](C=O)CC: C | 349.2

## NCC(Cl)Cl

- [NH-]CC(Cl)Cl: N | 380.7